Conformers, computed (isolated molecules, atoms numbered as in the SMILES, hydrogens last, ±0.4 kJ/mol)

CS(=O)(=O)[C@@]1(CCO)[C@@H]2OC[C@H]3CCCC[C@@H]3CC[C@@H]2N[C@@H]1C=O

conformer: shape | ΔE (kJ/mol)
1: C1-S2-C5-C6 54°; S2-C5-C6-C7 60°; C5-C6-C7-O8 -87°; C6-C7-O8-H32 84°; N21-C22-C23-O24 162°; C11 on C12 equatorial; C18 on C17 equatorial; hydrogen bond O8-H···O4 1.93 Å | 0.0
2: C1-S2-C5-C6 46°; S2-C5-C6-C7 61°; C5-C6-C7-O8 -81°; C6-C7-O8-H32 82°; N21-C22-C23-O24 144°; C11 on C12 equatorial; C18 on C17 equatorial; hydrogen bond O8-H···O4 1.95 Å | 4.9
3: C1-S2-C5-C6 -51°; S2-C5-C6-C7 -46°; C5-C6-C7-O8 -50°; C6-C7-O8-H32 84°; N21-C22-C23-O24 -7°; C11 on C12 equatorial; C18 on C17 equatorial; hydrogen bond O8-H···O3 1.97 Å; hydrogen bond N21-H···O24 2.08 Å | 12.8
4: C1-S2-C5-C6 56°; S2-C5-C6-C7 59°; C5-C6-C7-O8 162°; C6-C7-O8-H32 72°; N21-C22-C23-O24 162°; C11 on C12 equatorial; C18 on C17 equatorial | 16.4
5: C1-S2-C5-C6 -44°; S2-C5-C6-C7 -60°; C5-C6-C7-O8 -160°; C6-C7-O8-H32 73°; N21-C22-C23-O24 172°; C11 on C12 equatorial; C18 on C17 equatorial | 19.0

CS(=O)(=O)[C@@]1(CCO)[C@H](C=O)N[C@@H]2CC[C@@H]3CCCC[C@H]3CO[C@H]21

1: C1-S2-C5-C6 -58°; S2-C5-C6-C7 -65°; C5-C6-C7-O8 88°; C6-C7-O8-H32 -76°; C5-C9-C10-O11 91°; C15 on C16 equatorial; C22 on C21 equatorial; hydrogen bond O8-H···O3 1.87 Å | 0.0
2: C1-S2-C5-C6 -168°; S2-C5-C6-C7 -49°; C5-C6-C7-O8 -49°; C6-C7-O8-H32 85°; C5-C9-C10-O11 103°; C15 on C16 equatorial; C22 on C21 equatorial; hydrogen bond O8-H···O4 1.99 Å | 9.4
3: C1-S2-C5-C6 174°; S2-C5-C6-C7 -72°; C5-C6-C7-O8 -166°; C6-C7-O8-H32 63°; C5-C9-C10-O11 -105°; C15 on C16 equatorial; C22 on C21 equatorial | 10.2
4: C1-S2-C5-C6 -61°; S2-C5-C6-C7 -64°; C5-C6-C7-O8 90°; C6-C7-O8-H32 -76°; C5-C9-C10-O11 97°; C15 on C16 equatorial; C22 on C21 equatorial; hydrogen bond O8-H···O3 1.87 Å | 12.8
5: C1-S2-C5-C6 166°; S2-C5-C6-C7 -162°; C5-C6-C7-O8 76°; C6-C7-O8-H32 53°; C5-C9-C10-O11 -117°; C15 on C16 equatorial; C22 on C21 equatorial | 12.8

CS(=O)(=O)[C@@]1(CCO)[C@H](C=O)N[C@H]2CC[C@@H]3CCCC[C@H]3CO[C@H]21

1: C1-S2-C5-C6 -162°; S2-C5-C6-C7 -82°; C5-C6-C7-O8 73°; C6-C7-O8-H32 -53°; C5-C9-C10-O11 -133°; C15 on C16 equatorial; C22 on C21 equatorial; hydrogen bond O8-H···O3 1.94 Å | 0.0
2: C1-S2-C5-C6 -165°; S2-C5-C6-C7 -79°; C5-C6-C7-O8 75°; C6-C7-O8-H32 -56°; C5-C9-C10-O11 -111°; hydrogen bond O8-H···O4 1.92 Å | 1.6
3: C1-S2-C5-C6 -44°; S2-C5-C6-C7 99°; C5-C6-C7-O8 67°; C6-C7-O8-H32 -4°; C5-C9-C10-O11 43°; C15 on C16 equatorial; C22 on C21 equatorial; hydrogen bond O8-H···N12 1.94 Å | 2.8
4: C1-S2-C5-C6 46°; S2-C5-C6-C7 61°; C5-C6-C7-O8 -84°; C6-C7-O8-H32 80°; C5-C9-C10-O11 -108°; hydrogen bond O8-H···O4 1.92 Å | 8.9
5: C1-S2-C5-C6 -164°; S2-C5-C6-C7 60°; C5-C6-C7-O8 -99°; C6-C7-O8-H32 75°; C5-C9-C10-O11 100°; hydrogen bond O8-H···O4 1.94 Å | 11.4

CS(=O)(=O)[C@@]1(CCO)SC[C@@H]([N+](=O)[O-])[C@H]1S(=O)(=O)c1ccc[nH]1

1: C1-S2-C5-C6 -136°; S2-C5-C6-C7 -71°; C5-C6-C7-O8 -81°; C6-C7-O8-H31 177°; C10-C11-N12-O13 161°; hydrogen bond N23-H···O4 1.99 Å | 0.0
2: C1-S2-C5-C6 -174°; S2-C5-C6-C7 -57°; C5-C6-C7-O8 -41°; C6-C7-O8-H31 86°; C10-C11-N12-O13 6°; hydrogen bond O8-H···O4 2.00 Å | 4.5
3: C1-S2-C5-C6 -175°; S2-C5-C6-C7 -83°; C5-C6-C7-O8 -84°; C6-C7-O8-H31 -180°; C10-C11-N12-O13 7° | 13.0
4: C1-S2-C5-C6 -59°; S2-C5-C6-C7 -170°; C5-C6-C7-O8 77°; C6-C7-O8-H31 26°; C10-C11-N12-O13 32°; hydrogen bond O8-H···O18 1.93 Å; hydrogen bond N23-H···O8 2.01 Å | 16.1
5: C1-S2-C5-C6 -82°; S2-C5-C6-C7 61°; C5-C6-C7-O8 165°; C6-C7-O8-H31 174°; C10-C11-N12-O13 -174°; hydrogen bond N23-H···O4 2.16 Å | 25.3